Calculated reaction enthalpies from bond strengths (gas phase, 298.15 K, bond dissociation enthalpies in kcal/mol, from a machine-learned potential, ±0.4 kcal/mol)

CC(F)CCN + water (O) → NCCC(O)F + methane (C); broken C-C in CC(F)CCN 92.5, O-H in water (O) 118.6; formed C-O in NCCC(O)F 108.2, C-H in methane (C) 104.7; ΔH 211.1 - 212.9 = -1.8 kcal/mol